Reaction energies, calculated (isolated molecules, 298.15 K, ±3 kJ/mol)

reaction: reaction enthalpy (kJ/mol) | ΔG (kJ/mol)
- CC(=O)NCC=S + ClCl = CC(=O)NC(Cl)C=S + Cl: -120 | -118
- CC(=O)OC(=S)CC(C)(C)C + ClCl = CC(C)(C)CC(=S)OC(=O)CCl + Cl: -93 | -89
- CC(=O)OC(=S)CS + ClCl = CC(=O)OC(=S)C(S)Cl + Cl: -102 | -100
- CC(=O)OC(C)=S + ClCl = CC(=S)OC(=O)CCl + Cl: -90 | -88
- CC(=O)OCC(=S)[N+](=O)[O-] + 3 [H][H] = CC(=O)OCC(N)=S + 2 O: -547 | -531
- CC(=O)OCC(=S)c1ccc(F)cc1 + O[N+](=O)[O-] = CC(=O)OCC(=S)c1ccc(F)c([N+](=O)[O-])c1 + O: -94 | -87